# Computed vibrations (isolated molecules, harmonic)

## C[P@](C/C=N/O)c1nnc(Br)[nH]1, C5H8BrN4OP

Vibrational wavenumbers, cm⁻¹: 40, 58, 83, 100, 128, 143, 177, 196, 230, 232, 308, 330, 339, 369, 384, 409, 497, 584, 657, 690, 698, 723, 762, 839, 902, 920, 966, 987, 994, 1013, 1046, 1067, 1189, 1200, 1223, 1295, 1327, 1351, 1409, 1438, 1457, 1466, 1466, 1472, 1526, 1697, 3041, 3054, 3113, 3134, 3136, 3146, 3472, 3835
Zero-point energy: 372.7 kJ/mol
Entropy at 298.15 K (vibrations below 60 cm^-1 counted as 60): 486.4 J/(mol K)
Rotational constants (GHz): 0.783, 0.366, 0.258

## C[P@](C/C=N\O)c1nnc(Br)[nH]1, C5H8BrN4OP

Vibrational wavenumbers, cm⁻¹: 25, 52, 81, 112, 145, 161, 189, 200, 237, 266, 314, 333, 358, 370, 468, 497, 529, 648, 663, 695, 716, 726, 778, 856, 892, 898, 918, 926, 989, 1012, 1047, 1051, 1191, 1205, 1220, 1325, 1333, 1356, 1375, 1413, 1452, 1465, 1469, 1474, 1540, 1710, 3038, 3047, 3124, 3130, 3142, 3180, 3451, 3832
Zero-point energy: 374.6 kJ/mol
Entropy at 298.15 K (vibrations below 60 cm^-1 counted as 60): 477.4 J/(mol K)
Rotational constants (GHz): 0.896, 0.366, 0.274

## C[P@](C/C=N/O)n1nc(F)nc1F, C5H7F2N4OP

Vibrational wavenumbers, cm⁻¹: 29, 43, 85, 115, 132, 152, 188, 210, 246, 248, 279, 295, 364, 391, 402, 445, 474, 622, 640, 646, 703, 710, 724, 751, 806, 833, 900, 919, 945, 998, 1033, 1050, 1137, 1186, 1206, 1282, 1291, 1328, 1405, 1440, 1443, 1464, 1479, 1499, 1613, 1623, 1703, 3028, 3040, 3077, 3123, 3130, 3145, 3840
Zero-point energy: 358.0 kJ/mol
Entropy at 298.15 K (vibrations below 60 cm^-1 counted as 60): 477.0 J/(mol K)
Rotational constants (GHz): 0.798, 0.601, 0.487

## C[P@](C/C=N\O)n1nc(F)nc1F, C5H7F2N4OP

Vibrational wavenumbers, cm⁻¹: 30, 45, 68, 90, 136, 173, 180, 216, 244, 253, 314, 348, 370, 428, 446, 459, 542, 618, 644, 647, 694, 705, 740, 751, 829, 842, 894, 909, 913, 945, 1034, 1050, 1132, 1204, 1213, 1244, 1330, 1336, 1383, 1403, 1447, 1457, 1474, 1496, 1611, 1621, 1699, 3046, 3063, 3122, 3140, 3149, 3210, 3844
Zero-point energy: 360.0 kJ/mol
Entropy at 298.15 K (vibrations below 60 cm^-1 counted as 60): 476.3 J/(mol K)
Rotational constants (GHz): 1.207, 0.446, 0.364

## C[P@](C/C=N/c1cccnc1)O[C@]1([Si](C)(C)CN)CC[C@@H](CO)C1, C17H30N3O2PSi

Vibrational wavenumbers, cm⁻¹: 17, 22, 24, 32, 54, 58, 76, 81, 84, 102, 125, 137, 139, 141, 149, 158, 162, 177, 187, 200, 213, 220, 224, 234, 252, 272, 276, 278, 303, 313, 357, 369, 386, 397, 412, 416, 461, 476, 493, 527, 600, 616, 619, 641, 677, 681, 688, 695, 699, 721, 724, 728, 753, 760, 781, 799, 825, 826, 849, 858, 865, 881, 884, 902, 911, 929, 933, 934, 963, 979, 987, 989, 1002, 1013, 1040, 1048, 1052, 1063, 1067, 1075, 1105, 1116, 1130, 1141, 1150, 1181, 1193, 1196, 1203, 1218, 1258, 1259, 1264, 1268, 1272, 1282, 1287, 1294, 1313, 1316, 1334, 1358, 1360, 1362, 1388, 1396, 1416, 1450, 1452, 1459, 1460, 1465, 1467, 1469, 1474, 1474, 1481, 1483, 1488, 1506, 1511, 1517, 1615, 1632, 1664, 1686, 2961, 2993, 3008, 3026, 3026, 3026, 3028, 3037, 3037, 3050, 3055, 3058, 3065, 3093, 3106, 3108, 3110, 3112, 3116, 3117, 3118, 3132, 3137, 3160, 3180, 3196, 3212, 3497, 3579, 3642
Zero-point energy: 1195.4 kJ/mol
Entropy at 298.15 K (vibrations below 60 cm^-1 counted as 60): 760.6 J/(mol K)
Rotational constants (GHz): 0.418, 0.103, 0.093

## C[P@](C/C=N/c1cccnc1)O[C@@]1([Si](C)(C)CN)CC[C@H](CO)C1, C17H30N3O2PSi

Vibrational wavenumbers, cm⁻¹: 19, 22, 28, 38, 59, 63, 72, 85, 96, 109, 118, 129, 137, 144, 146, 152, 162, 186, 194, 196, 215, 218, 225, 234, 246, 260, 267, 269, 300, 331, 334, 343, 352, 365, 410, 416, 440, 447, 475, 540, 587, 618, 630, 635, 645, 673, 682, 693, 701, 712, 720, 724, 756, 770, 799, 800, 824, 828, 838, 857, 868, 874, 874, 912, 920, 931, 940, 950, 962, 966, 981, 991, 999, 1001, 1025, 1039, 1040, 1054, 1067, 1069, 1097, 1103, 1121, 1127, 1139, 1186, 1195, 1215, 1218, 1223, 1232, 1246, 1257, 1264, 1281, 1287, 1289, 1302, 1312, 1330, 1339, 1340, 1358, 1360, 1372, 1391, 1393, 1417, 1447, 1450, 1456, 1458, 1459, 1466, 1469, 1473, 1474, 1475, 1487, 1509, 1510, 1511, 1614, 1630, 1663, 1692, 2988, 3016, 3023, 3027, 3030, 3037, 3038, 3040, 3048, 3053, 3056, 3058, 3088, 3093, 3105, 3107, 3108, 3113, 3113, 3116, 3120, 3122, 3128, 3162, 3178, 3195, 3209, 3479, 3560, 3842
Zero-point energy: 1194.4 kJ/mol
Entropy at 298.15 K (vibrations below 60 cm^-1 counted as 60): 762.7 J/(mol K)
Rotational constants (GHz): 0.318, 0.130, 0.118